Distorted molecules, computed positions (Å), relaxed positions (Å), forces (eV/Å, ±0.009) and work on the way back, half of force times distance (eV). Atoms in the order of the SMILES, hydrogens last

# O/C=C/C=N/C1CC1

atom x y z x0 y0 z0 Fx Fy Fz work
O1 4.021 -0.621 -1.771 4.020 -0.619 -1.731 0.239 0.292 1.839 0.037
C2 3.058 -0.379 -0.857 3.053 -0.389 -0.814 -0.600 0.336 2.709 0.058
C3 1.699 -0.309 -1.001 1.739 -0.313 -1.053 3.434 -0.956 -6.131 0.230
C4 0.763 -0.043 -0.099 0.793 -0.064 0.015 -0.740 0.683 8.329 0.456
N5 -0.489 0.022 -0.124 -0.462 0.010 -0.207 1.876 -1.030 -6.688 0.309
C6 -1.242 0.283 0.874 -1.304 0.255 0.911 -4.511 0.416 4.784 0.223
C7 -2.697 -0.322 0.884 -2.660 -0.395 0.879 0.222 -2.743 -3.251 0.112
C8 -2.489 1.118 0.615 -2.533 1.082 0.652 -1.039 0.896 1.407 0.033
H9 3.639 -0.706 -2.611 3.613 -0.723 -2.596 -0.844 -0.208 -1.850 -0.001
H10 3.486 -0.243 0.194 3.468 -0.268 0.177 -0.470 -0.232 -1.686 0.021
H11 1.287 -0.400 -2.033 1.338 -0.435 -2.052 0.478 -0.111 0.515 0.009
H12 1.157 0.028 1.032 1.205 0.058 1.024 -0.048 0.095 -1.841 0.008
H13 -0.830 0.295 1.883 -0.823 0.359 1.880 0.217 0.385 0.088 0.013
H14 -3.118 -0.737 1.768 -3.072 -0.737 1.815 0.019 0.382 0.892 0.021
H15 -2.951 -1.131 -0.003 -2.864 -1.014 0.020 0.850 2.567 1.967 0.210
H16 -2.852 1.797 1.461 -2.857 1.751 1.434 0.742 -0.819 -1.503 0.037
H17 -2.647 1.456 -0.408 -2.653 1.442 -0.357 0.176 0.047 0.422 0.010

Sum of the work: 1.787 eV. Energy above the relaxed shape: 1.782 eV

# COC(=O)/C=C/[C@@H]1C[C@@H]1NC(C)=O

atom x y z x0 y0 z0 Fx Fy Fz work
C1 1.144 4.781 -1.351 1.160 4.790 -1.375 0.625 -0.434 -1.583 0.022
O2 0.809 3.955 -0.255 0.784 3.967 -0.268 -0.722 0.428 0.054 0.011
C3 0.825 2.638 -0.520 0.843 2.646 -0.513 0.819 0.589 1.377 0.015
O4 1.250 2.207 -1.556 1.180 2.183 -1.576 -0.395 -0.660 -0.344 0.025
C5 0.442 1.914 0.730 0.441 1.874 0.678 0.584 -3.524 -3.620 0.164
C6 0.443 0.544 0.628 0.462 0.537 0.644 0.225 0.345 1.501 0.013
C7 0.084 -0.352 1.785 0.086 -0.325 1.767 0.168 0.623 -0.339 0.012
C8 0.724 -1.772 1.956 0.753 -1.677 1.910 -0.784 3.247 -4.752 0.252
C9 -0.664 -1.613 1.536 -0.675 -1.610 1.499 -0.976 -0.769 -0.389 0.011
N10 -0.985 -1.924 0.171 -1.011 -1.915 0.148 -1.146 0.158 -1.561 0.034
C11 -0.982 -3.245 -0.319 -1.001 -3.202 -0.311 -2.089 2.802 -2.171 0.071
C12 -1.620 -3.411 -1.773 -1.517 -3.384 -1.717 2.253 2.781 2.173 0.214
O13 -0.599 -4.182 0.281 -0.611 -4.130 0.370 1.110 -1.930 1.609 0.015
H14 1.097 5.794 -1.027 1.062 5.812 -1.026 -0.224 0.608 0.408 0.010
H15 2.188 4.575 -1.665 2.184 4.580 -1.672 -0.655 0.028 0.031 0.001
H16 0.467 4.636 -2.238 0.502 4.609 -2.221 0.618 -0.035 0.984 0.020
H17 0.094 2.424 1.543 0.143 2.429 1.556 -0.646 1.269 1.923 0.000
H18 0.787 0.036 -0.281 0.785 0.060 -0.274 -0.178 0.509 0.231 0.007
H19 -0.222 0.169 2.679 -0.185 0.186 2.680 0.098 0.034 0.110 0.002
H20 1.449 -1.864 1.187 1.460 -1.952 1.142 0.387 -0.648 -0.618 0.045
H21 1.025 -2.040 2.838 0.980 -2.028 2.904 1.167 -1.582 4.904 0.126
H22 -1.395 -1.872 2.304 -1.412 -1.891 2.241 -0.055 0.028 -0.388 0.012
H23 -1.535 -1.229 -0.424 -1.463 -1.211 -0.408 1.193 -1.403 1.513 0.042
H24 -2.586 -3.779 -1.651 -2.541 -3.749 -1.669 -1.545 -0.621 -0.112 -0.043
H25 -0.941 -4.053 -2.225 -0.913 -4.138 -2.212 0.699 -1.516 -1.036 0.067
H26 -1.541 -2.450 -2.301 -1.497 -2.461 -2.296 -0.532 -0.329 0.095 -0.010

Sum of the work: 1.139 eV. Energy above the relaxed shape: 1.154 eV